Conformers, computed (gas phase, atoms numbered as in the SMILES, hydrogens last, from a machine-learned potential, ±0.4 kJ/mol):

Cc1nc([P@@](C)CCl)[nH]c1[C@H](N)C(=O)O

conformer,shape,energy above the lowest (kJ/mol)
1,N3-C4-P5-C6 -44°; C4-P5-C7-Cl8 73°; N9-C10-C11-N12 140°; C10-C11-N12-H26 89°; C10-C11-C13-O14 -39°; hydrogen bond N9-H···O14 2.06 Å; hydrogen bond O15-H···N12 1.86 Å,0.00
2,N3-C4-P5-C6 -174°; C4-P5-C7-Cl8 -54°; N9-C10-C11-N12 144°; C10-C11-N12-H26 91°; C10-C11-C13-O14 -40°; hydrogen bond N9-H···O14 2.03 Å; hydrogen bond O15-H···N12 1.86 Å,0.13
3,N3-C4-P5-C6 -49°; C4-P5-C7-Cl8 -173°; N9-C10-C11-N12 28°; C10-C11-N12-H26 -152°; C10-C11-C13-O14 129°,1.00
4,N3-C4-P5-C6 -34°; C4-P5-C7-Cl8 71°; N9-C10-C11-N12 71°; C10-C11-N12-H26 49°; C10-C11-C13-O14 76°,3.73
5,N3-C4-P5-C6 -40°; C4-P5-C7-Cl8 73°; N9-C10-C11-N12 68°; C10-C11-N12-H26 46°; C10-C11-C13-O14 79°,3.81

C=C(Br)C[P@@](C)n1nnnc1NC(=O)c1c[nH]cc1N(O)CCO

conformer,shape,energy above the lowest (kJ/mol)
1,C1-C2-C4-P5 104°; C2-C4-P5-C6 -174°; C4-P5-N7-N8 -35°; N10-C11-N12-C13 -134°; C11-N12-C13-O14 -3°,0.00
2,C1-C2-C4-P5 -112°; C2-C4-P5-C6 73°; C4-P5-N7-N8 -35°; N10-C11-N12-C13 -128°; C11-N12-C13-O14 -13°; hydrogen bond N12-H···O21 1.84 Å,12.82
3,C1-C2-C4-P5 93°; C2-C4-P5-C6 -61°; C4-P5-N7-N8 -78°; N10-C11-N12-C13 133°; C11-N12-C13-O14 9°; hydrogen bond O21-H···O14 1.84 Å; hydrogen bond O24-H···O21 2.04 Å,23.01
4,C1-C2-C4-P5 111°; C2-C4-P5-C6 -172°; C4-P5-N7-N8 -33°; N10-C11-N12-C13 120°; C11-N12-C13-O14 164°; hydrogen bond O21-H···O14 1.85 Å,29.01
5,C1-C2-C4-P5 101°; C2-C4-P5-C6 -165°; C4-P5-N7-N8 -71°; N10-C11-N12-C13 50°; C11-N12-C13-O14 -2°; hydrogen bond N12-H···O21 1.82 Å,29.95

N#CC/C=C/OCC(F)F

conformer,shape,energy above the lowest (kJ/mol)
1,C2-C3-C4-C5 118°; C4-C5-O6-C7 1°; C5-O6-C7-C8 179°; O6-C7-C8-F9 173°,0.00
2,C2-C3-C4-C5 0°; C4-C5-O6-C7 -8°; C5-O6-C7-C8 94°; O6-C7-C8-F9 170°,4.23
3,C2-C3-C4-C5 0°; C4-C5-O6-C7 -171°; C5-O6-C7-C8 178°; O6-C7-C8-F9 174°,4.64
4,C2-C3-C4-C5 120°; C4-C5-O6-C7 0°; C5-O6-C7-C8 81°; O6-C7-C8-F9 -174°,4.84
5,C2-C3-C4-C5 -122°; C4-C5-O6-C7 -2°; C5-O6-C7-C8 180°; O6-C7-C8-F9 -60°,5.72

N#CC/C=C\OCC(F)F

conformer,shape,energy above the lowest (kJ/mol)
1,C2-C3-C4-C5 -122°; C4-C5-O6-C7 -177°; C5-O6-C7-C8 87°; O6-C7-C8-F9 -69°,0.00
2,C2-C3-C4-C5 120°; C4-C5-O6-C7 -172°; C5-O6-C7-C8 84°; O6-C7-C8-F9 -70°,0.06
3,C2-C3-C4-C5 -131°; C4-C5-O6-C7 152°; C5-O6-C7-C8 -81°; O6-C7-C8-F9 -65°,2.38
4,C2-C3-C4-C5 134°; C4-C5-O6-C7 -162°; C5-O6-C7-C8 -178°; O6-C7-C8-F9 -69°,2.53
5,C2-C3-C4-C5 -121°; C4-C5-O6-C7 -161°; C5-O6-C7-C8 81°; O6-C7-C8-F9 65°,3.01

CC(=O)OC(Cc1ccncc1)OC(C)=O

conformer,shape,energy above the lowest (kJ/mol)
1,C1-C2-O4-C5 173°; C2-O4-C5-C6 89°; O4-C5-C6-C7 -175°; C5-C6-C7-C8 79°; O4-C5-O13-C14 79°,0.00
2,C1-C2-O4-C5 175°; C2-O4-C5-C6 83°; O4-C5-C6-C7 51°; C5-C6-C7-C8 82°; O4-C5-O13-C14 76°,3.21
3,C1-C2-O4-C5 -179°; C2-O4-C5-C6 -169°; O4-C5-C6-C7 -177°; C5-C6-C7-C8 96°; O4-C5-O13-C14 -132°,3.23
4,C1-C2-O4-C5 178°; C2-O4-C5-C6 164°; O4-C5-C6-C7 67°; C5-C6-C7-C8 98°; O4-C5-O13-C14 158°,3.28

N#CC/C=N/C(=O)Cc1ccc(C(F)(F)F)cc1

conformer,shape,energy above the lowest (kJ/mol)
1,C2-C3-C4-N5 -113°; C4-N5-C6-O7 84°; N5-C6-C8-C9 74°; C6-C8-C9-C10 -95°; C11-C12-C13-F14 -40°,0.00
2,C2-C3-C4-N5 113°; C4-N5-C6-O7 -85°; N5-C6-C8-C9 -74°; C6-C8-C9-C10 96°; C11-C12-C13-F14 108°,0.03
3,C2-C3-C4-N5 -112°; C4-N5-C6-O7 85°; N5-C6-C8-C9 73°; C6-C8-C9-C10 -96°; C11-C12-C13-F14 37°,0.18
4,C2-C3-C4-N5 135°; C4-N5-C6-O7 59°; N5-C6-C8-C9 62°; C6-C8-C9-C10 81°; C11-C12-C13-F14 138°,4.43
5,C2-C3-C4-N5 126°; C4-N5-C6-O7 -50°; N5-C6-C8-C9 83°; C6-C8-C9-C10 78°; C11-C12-C13-F14 46°,6.07